# Bond lengths and angles (calculated, gas phase, atoms numbered as in the SMILES, hydrogens last)

## O=C(N[C@H]1CCNC1)c1c(/C=N\O)cncc1NCCO

| bond | length (Å) |
| --- | --- |
| O1=C2 | 1.234 |
| C2-N3 | 1.337 |
| N3-C4 | 1.456 |
| C4-C5 | 1.536 |
| C5-C6 | 1.551 |
| C6-N7 | 1.473 |
| N7-C8 | 1.462 |
| C2-C9 | 1.499 |
| C9:C10 | 1.400 |
| C10-C11 | 1.486 |
| C11=N12 | 1.276 |
| N12-O13 | 1.411 |
| C10:C14 | 1.392 |
| C14:N15 | 1.334 |
| N15:C16 | 1.327 |
| C16:C17 | 1.404 |
| C17-N18 | 1.390 |
| N18-C19 | 1.464 |
| C19-C20 | 1.522 |
| C20-O21 | 1.411 |
| C8-C4 | 1.529 |
| C17:C9 | 1.404 |
| N3-H22 | 1.011 |
| C4-H23 | 1.088 |
| C5-H24 | 1.089 |
| C5-H25 | 1.087 |
| C6-H26 | 1.087 |
| C6-H27 | 1.089 |
| N7-H28 | 1.012 |
| C8-H29 | 1.089 |
| C8-H30 | 1.091 |
| C11-H31 | 1.083 |
| O13-H32 | 0.961 |
| C14-H33 | 1.082 |
| C16-H34 | 1.082 |
| N18-H35 | 1.010 |
| C19-H36 | 1.089 |
| C19-H37 | 1.089 |
| C20-H38 | 1.090 |
| C20-H39 | 1.096 |
| O21-H40 | 0.967 |

| angle | value (degrees) |
| --- | --- |
| O1-C2-N3 | 122.7 |
| O1-C2-C9 | 121.5 |
| N3-C2-C9 | 115.9 |
| C2-N3-C4 | 122.1 |
| N3-C4-C5 | 112.1 |
| N3-C4-C8 | 108.4 |
| C5-C4-C8 | 102.4 |
| C4-C5-C6 | 104.5 |
| C5-C6-N7 | 107.6 |
| C6-N7-C8 | 104.6 |
| N7-C8-C4 | 105.7 |
| C2-C9-C10 | 122.3 |
| C2-C9-C17 | 119.1 |
| C10-C9-C17 | 118.5 |

## O=C(N[C@H]1CCNC1)c1ccncn1

| bond | length (Å) |
| --- | --- |
| O1=C2 | 1.226 |
| C2-N3 | 1.339 |
| N3-C4 | 1.456 |
| C4-C5 | 1.544 |
| C5-C6 | 1.536 |
| C6-N7 | 1.463 |
| N7-C8 | 1.459 |
| C2-C9 | 1.507 |
| C9:C10 | 1.385 |
| C10:C11 | 1.387 |
| C11:N12 | 1.335 |
| N12:C13 | 1.332 |
| C13:N14 | 1.332 |
| C8-C4 | 1.554 |
| N14:C9 | 1.336 |
| N3-H15 | 1.008 |
| C4-H16 | 1.088 |
| C5-H17 | 1.089 |
| C5-H18 | 1.089 |
| C6-H19 | 1.087 |
| C6-H20 | 1.092 |
| N7-H21 | 1.014 |
| C8-H22 | 1.092 |
| C8-H23 | 1.087 |
| C10-H24 | 1.079 |
| C11-H25 | 1.082 |
| C13-H26 | 1.082 |

| angle | value (degrees) |
| --- | --- |
| O1-C2-N3 | 125.3 |
| O1-C2-C9 | 120.5 |
| N3-C2-C9 | 114.1 |
| C2-N3-C4 | 123.8 |
| N3-C4-C5 | 113.2 |
| N3-C4-C8 | 113.9 |
| C5-C4-C8 | 103.7 |
| C4-C5-C6 | 103.8 |
| C5-C6-N7 | 105.9 |
| C6-N7-C8 | 103.4 |
| N7-C8-C4 | 107.7 |
| C2-C9-C10 | 119.6 |
| C2-C9-N14 | 118.2 |
| C10-C9-N14 | 122.3 |